Geometry, calculated (gas phase, Å, at the energy minimum):

21
C5H12O2SSi
H 1.69 1.74 0.71
H -1.47 2.17 3.14
H -1.52 -0.22 3.42
C -0.66 -0.02 -2.09
O 1.14 1.89 1.48
C 0.31 0.74 1.62
H -1.67 0.40 -2.06
H -1.23 1.47 0.29
H 0.29 1.06 4.36
H 1.11 -1.99 -3.40
C 0.81 -2.33 -2.41
C -0.61 0.58 0.41
H 0.94 -0.16 1.69
Si -0.64 0.95 3.23
H -1.29 -0.27 0.54
H 0.82 -3.42 -2.38
O 1.35 0.50 -0.96
S -0.88 -1.82 -2.05
C 0.14 0.38 -0.88
H 1.50 -1.94 -1.67
H -0.16 0.28 -3.00
SMILES: CSCC(=O)C[C@@H](O)[SiH3]